# Conformers, computed (gas phase, atoms numbered as in the SMILES, hydrogens last, ±0.1 kcal/mol)

## CCC[N@@]1[C@H](N(C)C)[C@]1(C)C(=O)OC

{"conformer": "1", "shape": "C1-C2-C3-N4 -59°; C2-C3-N4-C5 -158°; N4-C5-N6-C7 -162°; C5-C9-C11-O12 91°; C9-C11-O13-C14 177°", "relative_energy_kcal_per_mol": 0.00}
{"conformer": "2", "shape": "C1-C2-C3-N4 63°; C2-C3-N4-C5 94°; N4-C5-N6-C7 -161°; C5-C9-C11-O12 92°; C9-C11-O13-C14 177°", "relative_energy_kcal_per_mol": 0.01}
{"conformer": "3", "shape": "C1-C2-C3-N4 178°; C2-C3-N4-C5 92°; N4-C5-N6-C7 -161°; C5-C9-C11-O12 92°; C9-C11-O13-C14 176°", "relative_energy_kcal_per_mol": 0.19}
{"conformer": "4", "shape": "C1-C2-C3-N4 -177°; C2-C3-N4-C5 -160°; N4-C5-N6-C7 -162°; C5-C9-C11-O12 91°; C9-C11-O13-C14 177°", "relative_energy_kcal_per_mol": 0.35}
{"conformer": "5", "shape": "C1-C2-C3-N4 63°; C2-C3-N4-C5 -178°; N4-C5-N6-C7 74°; C5-C9-C11-O12 92°; C9-C11-O13-C14 177°", "relative_energy_kcal_per_mol": 0.36}

## C#CCC(=O)CS(C)(=O)=O

{"conformer": "1", "shape": "C2-C3-C4-O5 125°; C3-C4-C6-S7 -93°; C4-C6-S7-C8 -70°", "relative_energy_kcal_per_mol": 0.00}
{"conformer": "2", "shape": "C2-C3-C4-O5 0°; C3-C4-C6-S7 92°; C4-C6-S7-C8 67°", "relative_energy_kcal_per_mol": 1.17}

18
C#CCC(=O)CS(C)(=O)=O conformer 1, 0.00 kcal/mol
C -0.8368 3.4531 -1.0373
C -0.9181 2.2720 -1.2592
C -1.0178 0.8307 -1.4694
C -1.0238 0.0787 -0.1510
O -1.9002 -0.6973 0.1461
C 0.1635 0.2958 0.7669
S 1.4047 -0.9535 0.4667
C 0.6809 -2.4300 1.1008
O 2.5470 -0.6251 1.2627
O 1.5284 -1.0853 -0.9576
H -0.7698 4.4980 -0.8617
H -0.1514 0.4763 -2.0343
H -1.9245 0.5722 -2.0114
H 0.6760 1.2376 0.5759
H -0.1362 0.2314 1.8101
H -0.2746 -2.6009 0.6138
H 0.5659 -2.3312 2.1761
H 1.3869 -3.2222 0.8628

18
C#CCC(=O)CS(C)(=O)=O conformer 2, 1.17 kcal/mol
C -2.6117 -2.8591 0.9062
C -1.6322 -2.1722 1.0354
C -0.4505 -1.3397 1.1926
C -0.6160 0.0675 0.6563
O -1.6239 0.4840 0.1418
C 0.6135 0.9524 0.7632
S 1.6024 0.8493 -0.7224
C 0.5881 1.5871 -1.9598
O 1.7516 -0.5447 -1.0289
O 2.7562 1.6712 -0.5226
H -3.4760 -3.4636 0.7875
H -0.1664 -1.2656 2.2456
H 0.4095 -1.7713 0.6724
H 1.2989 0.6389 1.5502
H 0.3257 1.9915 0.9030
H 1.1422 1.4729 -2.8887
H 0.4505 2.6380 -1.7235
H -0.3620 1.0636 -2.0081

## Sc1ccc(-c2ccccc2)nn1

{"conformer": "1", "shape": "H14-S1-C2-C3 180°; C4-C5-C6-C7 28°", "relative_energy_kcal_per_mol": 0.00}
{"conformer": "2", "shape": "H14-S1-C2-C3 -1°; C4-C5-C6-C7 -157°", "relative_energy_kcal_per_mol": 1.53}